# Bonds broken and formed, calculated (gas phase, 298.15 K, bond dissociation enthalpies in kJ/mol, ±2 kJ/mol)

O=C1C=CCC(S)C1 + CCl (chloromethane) -> C (methane) + O=C1C=CCC(S)C1Cl; broken H-C in O=C1C=CCC(S)C1 385.3, C-Cl in CCl (chloromethane) 349.7; formed H-C in C (methane) 438.0, C-Cl in O=C1C=CCC(S)C1Cl 313.9; ΔH 735.0 - 751.9 = -16.9 kJ/mol